**Conformers, calculated (gas phase, atoms numbered as in the SMILES, hydrogens last, ±0.004 eV)**

C#CC[C@H]1CC[C@H](CC(=O)O)CC1

{"conformer": "1", "shape": "C2-C3-C4-C5 175°; C6-C7-C8-C9 68°; C7-C8-C9-O10 17°; C8-C9-O11-H25 -178°; C3 on C4 equatorial; C8 on C7 equatorial", "energy_above_the_lowest_ev": 0.000}
{"conformer": "2", "shape": "C2-C3-C4-C5 63°; C6-C7-C8-C9 69°; C7-C8-C9-O10 18°; C8-C9-O11-H25 -178°; C3 on C4 equatorial; C8 on C7 equatorial", "energy_above_the_lowest_ev": 0.004}
{"conformer": "3", "shape": "C2-C3-C4-C5 -62°; C6-C7-C8-C9 69°; C7-C8-C9-O10 17°; C8-C9-O11-H25 -177°; C3 on C4 equatorial; C8 on C7 equatorial", "energy_above_the_lowest_ev": 0.012}
{"conformer": "4", "shape": "C2-C3-C4-C5 176°; C6-C7-C8-C9 60°; C7-C8-C9-O10 -111°; C8-C9-O11-H25 -179°; C3 on C4 equatorial; C8 on C7 equatorial", "energy_above_the_lowest_ev": 0.022}
{"conformer": "5", "shape": "C2-C3-C4-C5 62°; C6-C7-C8-C9 -62°; C7-C8-C9-O10 -3°; C8-C9-O11-H25 180°; C3 on C4 equatorial; C8 on C7 equatorial", "energy_above_the_lowest_ev": 0.057}

C#CC[C@H]1CC[C@H](Cc2ccccc2)CC1

{"conformer": "1", "shape": "C2-C3-C4-C5 63°; C6-C7-C8-C9 174°; C7-C8-C9-C10 105°; C3 on C4 equatorial; C8 on C7 equatorial", "energy_above_the_lowest_ev": 0.000}
{"conformer": "2", "shape": "C2-C3-C4-C5 175°; C6-C7-C8-C9 173°; C7-C8-C9-C10 -74°; C3 on C4 equatorial; C8 on C7 equatorial", "energy_above_the_lowest_ev": 0.002}
{"conformer": "3", "shape": "C2-C3-C4-C5 -62°; C6-C7-C8-C9 63°; C7-C8-C9-C10 74°; C3 on C4 equatorial; C8 on C7 equatorial", "energy_above_the_lowest_ev": 0.008}
{"conformer": "4", "shape": "C2-C3-C4-C5 175°; C6-C7-C8-C9 -63°; C7-C8-C9-C10 89°; C3 on C4 equatorial; C8 on C7 equatorial", "energy_above_the_lowest_ev": 0.031}
{"conformer": "5", "shape": "C2-C3-C4-C5 -62°; C6-C7-C8-C9 -63°; C7-C8-C9-C10 90°; C3 on C4 equatorial; C8 on C7 equatorial", "energy_above_the_lowest_ev": 0.036}